Conformers of CCOc1cc(C(C)(C)C)cc2c1CCCC2 (calculated, isolated molecules, atoms numbered as in the SMILES, hydrogens last, ±0.4 kJ/mol)

conformer,shape,ΔE (kJ/mol)
1,C1-C2-O3-C4 -179°; C2-O3-C4-C5 -1°; C5-C6-C7-C8 180°,0.00
2,C1-C2-O3-C4 180°; C2-O3-C4-C5 1°; C5-C6-C7-C8 3°,1.10
3,C1-C2-O3-C4 77°; C2-O3-C4-C5 5°; C5-C6-C7-C8 62°,4.87